# Calculated bond strengths (gas phase, 298.15 K, ±2 kJ/mol)

## C=CC1CCC(=O)C(C=C)C1

| bond | radicals formed | bond dissociation enthalpy (kJ/mol) |
| --- | --- | --- |
| C-H | C=C[C]1CC(C=C)CCC1=O + hydrogen atom ([H]) | 329.6 |
| C-H | C=C[C]1CCC(=O)C(C=C)C1 + hydrogen atom ([H]) | 353.1 |
| C-C | C=CC1C[CH]C(=O)CC1 + vinyl radical ([CH]=C) | 381.5 |
| C-H | C=CC1C[CH]C(=O)C(C=C)C1 + hydrogen atom ([H]) | 384.5 |
| C-H | C=CC1[CH]CC(=O)C(C=C)C1 + hydrogen atom ([H]) | 415.4 |
| C-H | C=CC1[CH]C(C=C)C(=O)CC1 + hydrogen atom ([H]) | 416.8 |
| C-C | vinyl radical ([CH]=C) + C=CC1C[CH]CCC1=O | 417.7 |
| C-H | C=[C]C1CC(C=C)CCC1=O + hydrogen atom ([H]) | 451.7 |
| C-H | C=[C]C1CCC(=O)C(C=C)C1 + hydrogen atom ([H]) | 453.1 |
| C-H | [CH]=CC1CCC(=O)C(C=C)C1 + hydrogen atom ([H]) | 466.9 |
| C-H | [CH]=CC1CC(C=C)CCC1=O + hydrogen atom ([H]) | 467.3 |

## O=CC1C=CCC=C1

| bond | radicals formed | bond dissociation enthalpy (kJ/mol) |
| --- | --- | --- |
| C-C | formyl radical ([CH]=O) + [CH]1C=CCC=C1 | 244.4 |
| C-H | O=C[C]1C=CCC=C1 + hydrogen atom ([H]) | 282.7 |
| C-H | O=CC1C=C[CH]C=C1 + hydrogen atom ([H]) | 318.6 |
| C-H | O=[C]C1C=CCC=C1 + hydrogen atom ([H]) | 374.3 |
| C-H | O=CC1C=[C]CC=C1 + hydrogen atom ([H]) | 460.0 |
| C-H | O=CC1[C]=CCC=C1 + hydrogen atom ([H]) | 462.4 |

## NC1CC(Cl)CO1

| bond | radicals formed | bond dissociation enthalpy (kJ/mol) |
| --- | --- | --- |
| C-Cl | NC1C[CH]CO1 + chlorine atom ([Cl]) | 347.5 |
| C-N | amino radical ([NH2]) + ClC1C[CH]OC1 | 369.7 |
| C-H | NC1CC(Cl)[CH]O1 + hydrogen atom ([H]) | 377.1 |
| C-H | N[C]1CC(Cl)CO1 + hydrogen atom ([H]) | 396.4 |
| C-H | NC1C[C](Cl)CO1 + hydrogen atom ([H]) | 404.0 |
| C-H | NC1[CH]C(Cl)CO1 + hydrogen atom ([H]) | 411.0 |
| N-H | [NH]C1CC(Cl)CO1 + hydrogen atom ([H]) | 430.1 |

## C=CCC(=O)NCC(C)(C)C

| bond | radicals formed | bond dissociation enthalpy (kJ/mol) |
| --- | --- | --- |
| C-C | allyl radical ([CH2]C=C) + CC(C)(C)CN[C]=O | 307.4 |
| C-C | [CH2]NC(=O)CC=C + tert-butyl radical (C[C](C)C) | 340.8 |
| C-H | C=C[CH]C(=O)NCC(C)(C)C + hydrogen atom ([H]) | 345.3 |
| C-C | C=CCC(=O)NC[C](C)C + methyl radical ([CH3]) | 369.9 |
| C-H | C=CCC(=O)N[CH]C(C)(C)C + hydrogen atom ([H]) | 394.7 |
| C-N | C=CC[C]=O + CC(C)(C)C[NH] | 407.8 |
| C-C | vinyl radical ([CH]=C) + [CH2]C(=O)NCC(C)(C)C | 408.4 |
| C-N | C=CCC([NH])=O + [CH2]C(C)(C)C | 414.3 |
| C-H | [CH2]C(C)(C)CNC(=O)CC=C + hydrogen atom ([H]) | 427.3 |
| N-H | C=CCC(=O)[N]CC(C)(C)C + hydrogen atom ([H]) | 451.7 |
| C-H | C=[C]CC(=O)NCC(C)(C)C + hydrogen atom ([H]) | 451.8 |
| C-H | [CH]=CCC(=O)NCC(C)(C)C + hydrogen atom ([H]) | 465.8 |

## N#CCCO[SiH2]C1CCC1

| bond | radicals formed | bond dissociation enthalpy (kJ/mol) |
| --- | --- | --- |
| C-C | [CH2]C#N + [CH2]O[SiH2]C1CCC1 | 338.6 |
| C-Si | N#CCCO[SiH2] + [CH]1CCC1 | 373.2 |
| Si-H | N#CCCO[SiH]C1CCC1 + hydrogen atom ([H]) | 390.9 |
| C-H | N#C[CH]CO[SiH2]C1CCC1 + hydrogen atom ([H]) | 394.8 |
| C-H | N#CCCO[SiH2][C]1CCC1 + hydrogen atom ([H]) | 399.7 |
| C-H | N#CC[CH]O[SiH2]C1CCC1 + hydrogen atom ([H]) | 404.0 |
| C-O | [CH2]CC#N + [O][SiH2]C1CCC1 | 406.9 |
| C-H | N#CCCO[SiH2]C1[CH]CC1 + hydrogen atom ([H]) | 411.8 |
| C-H | N#CCCO[SiH2]C1C[CH]C1 + hydrogen atom ([H]) | 418.2 |
| O-Si | N#CCC[O] + [SiH2]C1CCC1 | 485.1 |
| C-C | [C]#N + [CH2]CO[SiH2]C1CCC1 | 508.7 |

## C#Cc1cnc(C(C)C)cn1

| bond | radicals formed | bond dissociation enthalpy (kJ/mol) |
| --- | --- | --- |
| C-C | C#Cc1cnc([CH]C)cn1 + methyl radical ([CH3]) | 315.5 |
| C-H | C#Cc1cnc([C](C)C)cn1 + hydrogen atom ([H]) | 355.5 |
| C-C | C#Cc1cn[c]cn1 + isopropyl radical (C[CH]C) | 415.7 |
| C-H | C#Cc1cnc(C([CH2])C)cn1 + hydrogen atom ([H]) | 428.6 |
| C-H | C#Cc1cnc(C(C)C)[c]n1 + hydrogen atom ([H]) | 447.5 |
| C-H | C#Cc1[c]nc(C(C)C)cn1 + hydrogen atom ([H]) | 450.1 |
| C-H | [C]#Cc1cnc(C(C)C)cn1 + hydrogen atom ([H]) | 553.7 |
| C-C | [C]#C + CC(C)c1cn[c]cn1 | 558.3 |